Calculated conformers (isolated molecules, atoms numbered as in the SMILES, hydrogens last, machine-learned potential, ±0.1 kcal/mol):

**C#C[C@@]12CCC[C@@H](C=C)[C@H]1SNC2**

| conformer | shape | ΔE (kcal/mol) |
| --- | --- | --- |
| 1 | C6-C7-C8-C9 -19°; C2 on C3 axial; C13 on C3 equatorial; C8 on C7 axial; S11 on C10 equatorial | 0.00 |
| 2 | C6-C7-C8-C9 -120°; C2 on C3 axial; C13 on C3 equatorial; C8 on C7 axial; S11 on C10 equatorial | 2.69 |
| 3 | C6-C7-C8-C9 -112° | 3.07 |
| 4 | C6-C7-C8-C9 -21°; C2 on C3 axial; C13 on C3 equatorial; C8 on C7 axial; S11 on C10 equatorial | 3.21 |
| 5 | C6-C7-C8-C9 -15° | 4.26 |

**C#C[C@@]12CCC[C@H](C=C)[C@@H]1SNC2**

| conformer | shape | ΔE (kcal/mol) |
| --- | --- | --- |
| 1 | C6-C7-C8-C9 122°; C2 on C3 axial; C13 on C3 equatorial; C8 on C7 equatorial; S11 on C10 axial | 0.00 |
| 2 | C6-C7-C8-C9 123° | 2.78 |
| 3 | C6-C7-C8-C9 120°; C2 on C3 axial; C13 on C3 equatorial; C8 on C7 equatorial; S11 on C10 axial | 2.80 |
| 4 | C6-C7-C8-C9 -8° | 2.98 |
| 5 | C6-C7-C8-C9 118° | 3.67 |

**C#C[C@@]12CCC[C@H](C=C)[C@H]1SNC2**

| conformer | shape | ΔE (kcal/mol) |
| --- | --- | --- |
| 1 | C6-C7-C8-C9 124°; C2 on C3 axial; C13 on C3 equatorial; C8 on C7 equatorial; S11 on C10 equatorial | 0.00 |
| 2 | C6-C7-C8-C9 -112°; C2 on C3 axial; C13 on C3 equatorial; C8 on C7 equatorial; S11 on C10 equatorial | 0.13 |
| 3 | C6-C7-C8-C9 122°; C2 on C3 axial; C13 on C3 equatorial; C8 on C7 equatorial; S11 on C10 equatorial | 2.81 |
| 4 | C6-C7-C8-C9 -125° | 4.95 |
| 5 | C6-C7-C8-C9 125° | 5.29 |